Relaxed molecules, computed positions (Å). Atoms in no particular order

{"atoms": ["H", "H", "H", "S", "C", "C", "H", "O", "C", "H", "H", "O", "H", "C", "O", "C", "C", "B", "H", "H", "O"],
 "positions": [[4.073, 1.611, 1.247], [1.971, 0.069, -1.695], [-0.783, -1.506, -0.266], [-0.354, 0.81, 0.146], [-1.334, -0.576, -0.191], [1.955, -1.929, -1.062], [1.761, -2.637, -0.266], [1.821, 1.95, 1.974], [-2.663, -0.582, -0.387], [-5.188, 1.296, -0.481], [0.869, 1.952, 2.103], [3.56, 0.964, 0.756], [1.103, -0.813, 1.124], [-3.448, 0.648, -0.325], [-4.764, 0.431, -0.537], [1.259, -0.021, 0.383], [1.763, -0.621, -0.886], [2.243, 1.03, 1.065], [-3.177, -1.506, -0.599], [2.329, -2.322, -1.996], [-2.997, 1.75, -0.111]]}

Bonds of each atom but hydrogen, with their lengths:
S4: C5 1.731, C16 1.830
C5: H3 1.084, S4 1.731, C9 1.343
C6: H7 1.083, C17 1.334, H20 1.080
O8: H11 0.961, B18 1.360
C9: C5 1.343, C14 1.460, H19 1.078
O12: H1 0.961, B18 1.354
C14: C9 1.460, O15 1.351, O21 1.210
O15: H10 0.965, C14 1.351
C16: S4 1.830, H13 1.096, C17 1.491, B18 1.593
C17: H2 1.083, C6 1.334, C16 1.491
B18: O8 1.360, O12 1.354, C16 1.593
O21: C14 1.210

Double bonds: C5=C9, C6=C17, C14=O21

C16 [C@H]: H13, S4, B18 anticlockwise seen from C17
C5=C9 Z: S4 and C14 on the same side

SMILES: C=C[C@H](S/C=C\C(=O)O)B(O)O

Atoms in the order of the SMILES: C6, C17, C16, S4, C5, C9, C14, O21, O15, B18, O8, O12

{"atoms": ["C", "H", "C", "N", "H", "H", "C", "C", "C", "H", "C", "H", "C", "H", "C", "H", "H", "H"],
 "positions": [[0.009, -1.172, 1.499], [-1.586, -2.061, 0.368], [-0.386, 1.677, -2.864], [-0.048, -2.114, 2.527], [1.636, -0.064, 2.355], [-0.198, 2.445, -3.6], [0.328, 1.629, -1.734], [-0.848, -1.271, 0.397], [0.959, -0.153, 1.514], [1.096, 2.38, -1.582], [-0.755, -0.373, -0.652], [1.788, 1.527, 0.488], [1.044, 0.742, 0.457], [-1.165, 0.963, -3.087], [0.194, 0.655, -0.648], [-1.436, -0.475, -1.486], [0.313, -1.788, 3.407], [-0.948, -2.549, 2.639]]}

Bonds of each atom but hydrogen, with their lengths:
C1: N4 1.395, C8 1.400, C9 1.393
C3: H6 1.080, C7 1.338, H14 1.080
N4: C1 1.395, H17 1.005, H18 1.006
C7: C3 1.338, H10 1.085, C15 1.465
C8: C1 1.400, H2 1.081, C11 1.384
C9: C1 1.393, H5 1.083, C13 1.388
C11: C8 1.384, C15 1.399, H16 1.082
C13: C9 1.388, H12 1.082, C15 1.397
C15: C7 1.465, C11 1.399, C13 1.397

Double bond: C3=C7
Aromatic bonds: C1:C8, C1:C9, C8:C11, C9:C13, C11:C15, C13:C15

SMILES: C=Cc1ccc(N)cc1

Atoms in the order of the SMILES: C3, C7, C15, C11, C8, C1, N4, C9, C13

{"atoms": ["H", "H", "C", "H", "O", "N", "C", "C", "H", "C", "H", "C", "H", "H", "C", "H", "H", "C", "H", "O", "C", "H", "C", "C", "C", "O"],
 "positions": [[0.525, 1.528, -1.595], [0.497, 3.879, 3.254], [0.977, 2.358, 1.819], [2.355, 1.082, -0.004], [-0.53, -3.667, -0.913], [-0.081, -0.342, -1.619], [-0.746, 2.145, 3.488], [-1.114, -2.416, -2.87], [-1.3, 2.554, 4.322], [-1.037, 0.868, 3.015], [-1.811, -1.581, -2.885], [1.447, 0.505, 0.165], [-1.817, 0.283, 3.481], [1.721, -0.528, 0.356], [-0.056, -2.171, -3.918], [-0.547, -0.653, 1.581], [-0.45, -1.937, -4.922], [0.692, 1.081, 1.342], [-1.654, -3.326, -3.133], [0.023, -1.545, -0.873], [0.262, 2.888, 2.889], [1.767, 2.937, 1.358], [-0.534, -2.622, -1.496], [0.609, 0.581, -1.075], [-0.323, 0.34, 1.948], [1.127, -2.241, -3.716]]}

Bonds of each atom but hydrogen, with their lengths:
C3: C18 1.393, C21 1.392, H22 1.083
O5: C23 1.197
N6: O20 1.419, C24 1.274
C7: H9 1.082, C10 1.393, C21 1.388
C8: H11 1.088, C15 1.509, H19 1.090, C23 1.506
C10: C7 1.393, H13 1.081, C25 1.388
C12: H4 1.089, H14 1.086, C18 1.512, C24 1.499
C15: C8 1.509, H17 1.104, O26 1.202
C18: C3 1.393, C12 1.512, C25 1.395
O20: N6 1.419, C23 1.363
C21: H2 1.082, C3 1.392, C7 1.388
C23: O5 1.197, C8 1.506, O20 1.363
C24: H1 1.084, N6 1.274, C12 1.499
C25: C10 1.388, H16 1.082, C18 1.395
O26: C15 1.202

Double bonds: O5=C23, N6=C24, C15=O26
Aromatic bonds: C3:C18, C3:C21, C7:C10, C7:C21, C10:C25, C18:C25

N6=C24 Z: O20 and C12 on the same side

SMILES: O=CCC(=O)O/N=C\Cc1ccccc1

Atoms in the order of the SMILES: O26, C15, C8, C23, O5, O20, N6, C24, C12, C18, C3, C21, C7, C10, C25

{"atoms": ["H", "C", "C", "C", "H", "H", "N", "H", "C", "H", "O", "H", "C", "H", "C", "C", "H", "O", "H"],
 "positions": [[0.664, -1.456, -1.127], [-2.608, 1.126, 1.116], [1.544, -1.652, 0.78], [0.961, -0.783, -0.316], [-1.598, -0.994, -1.17], [-1.984, 1.985, 0.867], [1.123, 1.535, -2.885], [-0.135, 0.579, 1.04], [2.02, 0.201, -0.821], [0.864, -2.438, 1.152], [2.645, -1.502, 1.249], [2.929, -0.33, -1.1], [1.53, 0.957, -1.971], [-3.63, 1.447, 1.279], [-1.473, -0.324, -0.33], [-0.269, -0.103, 0.211], [2.292, 0.895, -0.026], [-2.65, 0.21, 0.034], [-2.223, 0.642, 2.015]]}

Bonds of each atom but hydrogen, with their lengths:
C2: H6 1.091, H14 1.084, O18 1.418, H19 1.091
C3: C4 1.515, H10 1.104, O11 1.206
C4: H1 1.095, C3 1.515, C9 1.531, C16 1.501
N7: C13 1.155
C9: C4 1.531, H12 1.089, C13 1.461, H17 1.090
O11: C3 1.206
C13: N7 1.155, C9 1.461
C15: H5 1.082, C16 1.338, O18 1.343
C16: C4 1.501, H8 1.082, C15 1.338
O18: C2 1.418, C15 1.343

Double bonds: C3=O11, C15=C16
Triple bond: N7#C13

C4 [C@H]: H1, C3, C9 anticlockwise seen from C16
C15=C16 E: O18 and C4 on opposite sides

SMILES: CO/C=C/[C@H](C=O)CC#N

Atoms in the order of the SMILES: C2, O18, C15, C16, C4, C3, O11, C9, C13, N7

{"atoms": ["H", "H", "H", "C", "C", "H", "H", "S", "C", "C", "C", "H", "N", "H", "H", "C", "H"],
 "positions": [[1.286, 2.738, -0.445], [1.257, -3.685, 0.066], [-1.928, 1.283, -0.612], [-1.082, 1.71, -0.077], [1.348, 1.717, -0.072], [-1.32, -3.313, 0.412], [1.508, 1.741, 1.012], [1.569, -1.29, -0.286], [0.114, -0.351, -0.184], [-0.61, -2.528, 0.2], [0.719, -2.755, 0.021], [-1.97, -0.783, 0.217], [0.134, 1.013, -0.441], [-1.287, 1.657, 1.001], [2.209, 1.244, -0.539], [-0.965, -1.152, 0.097], [-0.984, 2.753, -0.367]]}

Bonds of each atom but hydrogen, with their lengths:
C4: H3 1.088, N13 1.448, H14 1.099, H17 1.087
C5: H1 1.089, H7 1.096, N13 1.451, H15 1.088
S8: C9 1.735, C11 1.721
C9: S8 1.735, N13 1.388, C16 1.373
C10: H6 1.079, C11 1.360, C16 1.425
C11: H2 1.075, S8 1.721, C10 1.360
N13: C4 1.448, C5 1.451, C9 1.388
C16: C9 1.373, C10 1.425, H12 1.077

Aromatic bonds: S8:C9, S8:C11, C9:C16, C10:C11, C10:C16

SMILES: CN(C)c1cccs1

Atoms in the order of the SMILES: C4, N13, C5, C9, C16, C10, C11, S8

{"atoms": ["O", "N", "F", "C", "H", "N", "C", "F", "H", "S", "N", "O", "F"],
 "positions": [[1.336, -1.761, -0.585], [-0.409, -0.159, 0.559], [-1.509, -1.076, 2.236], [-0.028, 0.764, -0.35], [1.25, 1.013, -1.948], [0.955, 0.346, -1.251], [-1.399, 0.059, 1.549], [-1.075, 1.027, 2.393], [0.032, -1.07, 0.535], [-0.582, 2.293, -0.514], [1.605, -0.865, -1.374], [2.406, -0.919, -2.279], [-2.584, 0.347, 1.03]]}

Bonds of each atom but hydrogen, with their lengths:
O1: N11 1.224
N2: C4 1.350, C7 1.417, H9 1.012
F3: C7 1.331
C4: N2 1.350, N6 1.397, S10 1.635
N6: C4 1.397, H5 1.009, N11 1.380
C7: N2 1.417, F3 1.331, F8 1.325, F13 1.325
F8: C7 1.325
S10: C4 1.635
N11: O1 1.224, N6 1.380, O12 1.210
O12: N11 1.210
F13: C7 1.325

Double bonds: C4=S10, N11=O12

SMILES: O=[N+]([O-])NC(=S)NC(F)(F)F

Atoms in the order of the SMILES: O12, N11, O1, N6, C4, S10, N2, C7, F8, F3, F13